Bond strengths of COC(=O)CCC(C)C(=O)OC (computed, gas phase, 298.15 K, ±2 kJ/mol):

bond	radicals formed	bond dissociation enthalpy (kJ/mol)
C-H	[CH2]C(CCC(=O)OC)C(=O)OC + [H]	425
C-H	COC(=O)C[CH]C(C)C(=O)OC + [H]	420
C-O	C[O] + COC(=O)C(C)CC[C]=O	419
C-O	COC(=O)CCC(C)[C]=O + C[O]	419
C-H	[CH2]OC(=O)C(C)CCC(=O)OC + [H]	418
C-H	[CH2]OC(=O)CCC(C)C(=O)OC + [H]	415
C-C	CO[C]=O + [CH2]CC(C)C(=O)OC	395
C-H	COC(=O)[CH]CC(C)C(=O)OC + [H]	393
C-C	C[CH]CCC(=O)OC + CO[C]=O	389
C-H	COC(=O)CC[C](C)C(=O)OC + [H]	382
C-O	[CH3] + COC(=O)C(C)CCC([O])=O	366
C-O	COC(=O)CCC(C)C([O])=O + [CH3]	365
C-C	[CH2]C(=O)OC + [CH2]C(C)C(=O)OC	365
C-C	COC(=O)[CH]CCC(=O)OC + [CH3]	351
C-C	[CH2]CC(=O)OC + C[CH]C(=O)OC	346